Conformers (calculated, isolated molecules, atoms numbered as in the SMILES, hydrogens last, machine-learned potential, ±0.1 kcal/mol)

C=C[C@H](OC/C=C\[Si](C)(C)C)OC(F)(F)F

conformer: shape, energy above the lowest (kcal/mol)
- 1: C1-C2-C3-O4 -128°; C2-C3-O4-C5 173°; C3-O4-C5-C6 -177°; O4-C5-C6-C7 -114°; C6-C7-Si8-C9 175°, 0.00
- 2: C1-C2-C3-O4 -7°; C2-C3-O4-C5 171°; C3-O4-C5-C6 -180°; O4-C5-C6-C7 -118°; C6-C7-Si8-C9 177°, 0.08
- 3: C1-C2-C3-O4 131°; C2-C3-O4-C5 -61°; C3-O4-C5-C6 171°; O4-C5-C6-C7 -134°; C6-C7-Si8-C9 -57°, 0.76
- 4: C1-C2-C3-O4 134°; C2-C3-O4-C5 -60°; C3-O4-C5-C6 171°; O4-C5-C6-C7 -7°; C6-C7-Si8-C9 -60°, 0.83

COC(=O)c1cc2ccc(C#N)cc2o1

- 1: C1-O2-C3-O4 0°; O2-C3-C5-C6 -180°, 0.00
- 2: C1-O2-C3-O4 0°; O2-C3-C5-C6 1°, 0.23

Fc1ccc(C=C=CCc2ccco2)cc1

- 1: C4-C5-C6-C7 -5°; C7-C8-C9-C10 -114°; C8-C9-C10-C11 107°, 0.00
- 2: C4-C5-C6-C7 177°; C7-C8-C9-C10 -111°; C8-C9-C10-C11 111°, 0.00
- 3: C4-C5-C6-C7 2°; C7-C8-C9-C10 -119°; C8-C9-C10-C11 110°, 0.03
- 4: C4-C5-C6-C7 1°; C7-C8-C9-C10 122°; C8-C9-C10-C11 -114°, 0.37

O=S(=O)(CF)NCO

- 1: O1-S2-C4-F5 172°; O1-S2-N6-C7 146°; S2-N6-C7-O8 -72°; N6-C7-O8-H14 70°; hydrogen bond O8-H···O3 2.28 Å, 0.00
- 2: O1-S2-C4-F5 176°; O1-S2-N6-C7 -11°; S2-N6-C7-O8 72°; N6-C7-O8-H14 -68°; hydrogen bond O8-H···O1 2.28 Å, 0.64
- 3: O1-S2-C4-F5 58°; O1-S2-N6-C7 177°; S2-N6-C7-O8 71°; N6-C7-O8-H14 72°, 1.43
- 4: O1-S2-C4-F5 -55°; O1-S2-N6-C7 -172°; S2-N6-C7-O8 -75°; N6-C7-O8-H14 179°, 2.23

CO[C@H]1S[C@H](S(N)(=O)=O)NC[C@]1(C)N[C@H](N)c1cnccn1

- 1: C1-O2-C3-S4 74°; S4-C5-S6-N7 -79°; C5-S6-N7-H28 -117°; C11-C12-N14-C15 159°; C12-N14-C15-N16 46°; O2 on C3 axial; S6 on C5 equatorial; C13 on C12 equatorial; N14 on C12 axial; hydrogen bond N16-H···N22 2.14 Å, 0.00
- 2: C1-O2-C3-S4 80°; S4-C5-S6-N7 65°; C5-S6-N7-H28 129°; C11-C12-N14-C15 171°; C12-N14-C15-N16 -134°; O2 on C3 equatorial; S6 on C5 axial; C13 on C12 axial; N14 on C12 equatorial; hydrogen bond N14-H···N22 2.25 Å, 0.84
- 3: C1-O2-C3-S4 72°; S4-C5-S6-N7 165°; C5-S6-N7-H28 -129°; C11-C12-N14-C15 -161°; C12-N14-C15-N16 -62°; O2 on C3 axial; S6 on C5 equatorial; C13 on C12 equatorial; N14 on C12 axial, 1.19
- 4: C1-O2-C3-S4 71°; S4-C5-S6-N7 166°; C5-S6-N7-H28 -133°; C11-C12-N14-C15 155°; C12-N14-C15-N16 -168°; O2 on C3 axial; S6 on C5 equatorial; C13 on C12 equatorial; N14 on C12 axial, 1.61

CO[C@H]1S[C@H](S(N)(=O)=O)NC[C@@]1(C)N[C@H](N)c1cnccn1

- 1: C1-O2-C3-S4 80°; S4-C5-S6-N7 65°; C5-S6-N7-H28 129°; C11-C12-N14-C15 168°; C12-N14-C15-N16 -161°; O2 on C3 equatorial; S6 on C5 axial; C13 on C12 equatorial; N14 on C12 axial; hydrogen bond N14-H···N10 2.28 Å, 0.00
- 2: C1-O2-C3-S4 71°; S4-C5-S6-N7 166°; C5-S6-N7-H28 -132°; C11-C12-N14-C15 160°; C12-N14-C15-N16 -179°; O2 on C3 axial; S6 on C5 equatorial; C13 on C12 axial; N14 on C12 equatorial, 1.56
- 3: C1-O2-C3-S4 74°; S4-C5-S6-N7 -60°; C5-S6-N7-H28 -58°; C11-C12-N14-C15 59°; C12-N14-C15-N16 -135°; O2 on C3 axial; S6 on C5 equatorial; C13 on C12 axial; N14 on C12 equatorial; hydrogen bond N14-H···N22 2.23 Å, 1.87
- 4: C1-O2-C3-S4 81°; S4-C5-S6-N7 61°; C5-S6-N7-H28 -62°; C11-C12-N14-C15 -52°; C12-N14-C15-N16 -153°; O2 on C3 equatorial; S6 on C5 axial; C13 on C12 equatorial; N14 on C12 axial, 1.90
- 5: C1-O2-C3-S4 -65°; S4-C5-S6-N7 59°; C5-S6-N7-H28 -62°; C11-C12-N14-C15 -79°; C12-N14-C15-N16 -179°; O2 on C3 equatorial; S6 on C5 axial; C13 on C12 equatorial; N14 on C12 axial, 2.26